Conformers (computed, gas phase, atoms numbered as in the SMILES, hydrogens last, machine-learned potential, ±0.4 kJ/mol):

**CS[C@@H]1CC[C@@H]1OC[C@@H]1COCCC[C@H](B(O)O)C1**

{"conformer": "1", "shape": "C1-S2-C3-C4 -75°; C5-C6-O7-C8 72°; C6-O7-C8-C9 -177°; O7-C8-C9-C10 -57°; C14-C15-B16-O17 -79°; hydrogen bond O17-H···O11 1.75 Å", "energy_above_the_lowest_kj_per_mol": 0.0}
{"conformer": "2", "shape": "C1-S2-C3-C4 174°; C5-C6-O7-C8 160°; C6-O7-C8-C9 -172°; O7-C8-C9-C10 61°; C14-C15-B16-O17 -154°", "energy_above_the_lowest_kj_per_mol": 17.3}
{"conformer": "3", "shape": "C1-S2-C3-C4 -176°; C5-C6-O7-C8 164°; C6-O7-C8-C9 -178°; O7-C8-C9-C10 -65°; C14-C15-B16-O17 -26°", "energy_above_the_lowest_kj_per_mol": 20.5}
{"conformer": "4", "shape": "C1-S2-C3-C4 174°; C5-C6-O7-C8 63°; C6-O7-C8-C9 -174°; O7-C8-C9-C10 -178°; C14-C15-B16-O17 -19°", "energy_above_the_lowest_kj_per_mol": 22.2}
{"conformer": "5", "shape": "C1-S2-C3-C4 171°; C5-C6-O7-C8 83°; C6-O7-C8-C9 177°; O7-C8-C9-C10 62°; C14-C15-B16-O17 -94°", "energy_above_the_lowest_kj_per_mol": 28.7}

**CS[C@@H]1CC[C@@]2(C)C[C@@H](S(N)(=O)=O)[C@@H](C#N)[C@@H]2C1**

{"conformer": "1", "shape": "C1-S2-C3-C4 -170°; C8-C9-S10-N11 -175°; C9-S10-N11-H33 129°; S2 on C3 equatorial; C7 on C6 axial; C8 on C6 equatorial; C14 on C17 equatorial", "energy_above_the_lowest_kj_per_mol": 0.0}
{"conformer": "2", "shape": "C1-S2-C3-C4 -68°; C8-C9-S10-N11 -175°; C9-S10-N11-H33 130°; S2 on C3 equatorial; C7 on C6 axial; C8 on C6 equatorial; C14 on C17 equatorial", "energy_above_the_lowest_kj_per_mol": 1.3}
{"conformer": "3", "shape": "C1-S2-C3-C4 -168°; C8-C9-S10-N11 67°; C9-S10-N11-H33 102°; S2 on C3 equatorial; C7 on C6 axial; C8 on C6 equatorial; C14 on C17 equatorial", "energy_above_the_lowest_kj_per_mol": 3.7}
{"conformer": "4", "shape": "C1-S2-C3-C4 66°; C8-C9-S10-N11 -175°; C9-S10-N11-H33 -100°; S2 on C3 equatorial; C7 on C6 axial; C8 on C6 equatorial; C14 on C17 equatorial", "energy_above_the_lowest_kj_per_mol": 3.8}
{"conformer": "5", "shape": "C1-S2-C3-C4 -68°; C8-C9-S10-N11 68°; C9-S10-N11-H33 -130°; S2 on C3 equatorial; C7 on C6 axial; C8 on C6 equatorial; C14 on C17 equatorial", "energy_above_the_lowest_kj_per_mol": 5.0}

**CS[C@@H]1CC[C@@]2(C)C[C@H](S(N)(=O)=O)[C@@H](C#N)[C@@H]2C1**

{"conformer": "1", "shape": "C1-S2-C3-C4 -170°; C8-C9-S10-N11 178°; C9-S10-N11-H33 123°; S2 on C3 equatorial; C7 on C6 axial; C8 on C6 equatorial; C14 on C17 equatorial", "energy_above_the_lowest_kj_per_mol": 0.0}
{"conformer": "2", "shape": "C1-S2-C3-C4 -67°; C8-C9-S10-N11 179°; C9-S10-N11-H33 -107°; S2 on C3 equatorial; C7 on C6 axial; C8 on C6 equatorial; C14 on C17 equatorial", "energy_above_the_lowest_kj_per_mol": 1.3}
{"conformer": "3", "shape": "C1-S2-C3-C4 63°; C8-C9-S10-N11 177°; C9-S10-N11-H33 -108°; S2 on C3 equatorial; C7 on C6 axial; C8 on C6 equatorial; C14 on C17 equatorial", "energy_above_the_lowest_kj_per_mol": 2.9}
{"conformer": "4", "shape": "C1-S2-C3-C4 -171°; C8-C9-S10-N11 65°; C9-S10-N11-H33 -122°; S2 on C3 equatorial; C7 on C6 axial; C8 on C6 equatorial; C14 on C17 equatorial", "energy_above_the_lowest_kj_per_mol": 4.6}